# Reaction enthalpies from bond strengths (computed, gas phase, 298.15 K, bond dissociation enthalpies in kJ/mol, ±2 kJ/mol)

CC(=O)COC(=O)C(O)C1CC1 + chloromethane (CCl) -> acetone (CC(C)=O) + O=C(OCCl)C(O)C1CC1; broken C-C in CC(=O)COC(=O)C(O)C1CC1 343.3, C-Cl in chloromethane (CCl) 349.7; formed C-C in acetone (CC(C)=O) 352.2, C-Cl in O=C(OCCl)C(O)C1CC1 344.4; ΔH 693.0 - 696.6 = -3.6 kJ/mol